## Electron affinities of radicals (computed, gas phase, 298.15 K, from a machine-learned potential, ±0.5 kcal/mol)

radical                           anion                              electron affinity (kcal/mol)
C=CCCC([NH])c1cccs1               C=CCCC([NH-])c1cccs1               30.7
CC#CCC([O])=CC1CC1                CC#CCC([O-])=CC1CC1                39.7
C1=CC(c2ccncc2)C=C[N]1            C1=CC(c2ccncc2)C=C[N-]1            42.0
CP(C)[N]C(N)=O                    CP(C)[N-]C(N)=O                    51.8
C=C(C)CC([NH])(C#N)c1ccc(C#N)cc1  C=C(C)CC([NH-])(C#N)c1ccc(C#N)cc1  55.8
[O]CC(O)Cc1ccc(Cl)cc1             [O-]CC(O)Cc1ccc(Cl)cc1             62.0
[O]C(CO)Cc1ccc(Cl)cc1             [O-]C(CO)Cc1ccc(Cl)cc1             66.3
CP(C)NC([NH])=O                   CP(C)NC([NH-])=O                   66.4
CNC12CCCC1(S([NH])(=O)=O)CC2      CNC12CCCC1(S([NH-])(=O)=O)CC2      77.9
[O]C(=O)c1ccc2ccc(C3CC3)nc2c1     O=C([O-])c1ccc2ccc(C3CC3)nc2c1     85.3